# Acidities of C=CC(NC(C)=O)SC=C[N+](=O)[O-], calculated (gas phase, 298.15 K, machine-learned potential, ±2 kJ/mol)

ion formed: atom, deprotonation enthalpy (kJ/mol)
C=CC([N-]C(C)=O)SC=C[N+](=O)[O-]: N, 1409
C=CC(NC([CH2-])=O)SC=C[N+](=O)[O-]: C, 1492